Isomers of C4H4FNO3, calculated (gas phase, 298.15 K, from a machine-learned potential, ±0.4 kcal/mol)

isomer: enthalpy above the lowest of these (kcal/mol)
O=C(/C=C/[N+](=O)[O-])CF: 83.4
N#C[C@@H](O)C(=O)OCF: 10.0
N#CCOC(=O)[C@@H](O)F: 7.0
O=C(O)[C@H]1NC(=O)[C@@H]1F: 0.0